Calculated enthalpies of isomers (isolated molecules, 298.15 K)

C7H11NO4 (±0.2 kcal/mol)

isomer	ΔH relative to the lowest isomer listed (kcal/mol)
CO/C(CCC(=O)O)=N\CC=O	3.4
CO/C(CCC(=O)O)=N/CC=O	0.0

C4H8N2O2 (±0.4 kcal/mol)

isomer	ΔH relative to the lowest isomer listed (kcal/mol)
COC(=O)[C@@H]1C[N@]1N	52.0
O=[N+]([O-])[C@@H]1CCNC1	72.2
N#CCCC(N)(O)O	0.0
N#C[C@@](N)(O)CCO	14.8

C7H12O3 (±0.2 kcal/mol)

isomer	ΔH relative to the lowest isomer listed (kcal/mol)
C=C[C@@H](OC)O/C=C\OC	0.4
C=C[C@@H](OC)O/C=C/OC	0.0

C7H9FO (±0.4 kcal/mol)

isomer	ΔH relative to the lowest isomer listed (kcal/mol)
O=C[C@@H](/C=C\F)C1CC1	30.3
CC#C[C@@H](F)C[C@H]1CO1	53.2
O=C=C(F)CC1CCC1	40.1
CC[C@@H](F)c1ccco1	0.0
CC#CC[C@@H](C=O)CF	31.0